## Tautomers (calculated, isolated molecules, 298.15 K, ±1.2 to 3 kJ/mol)

| tautomer A | tautomer B | ΔH (A to B) (kJ/mol) | ΔG (A to B) (kJ/mol) | B at equilibrium (%) |
| --- | --- | --- | --- | --- |
| COCC(O)=CC(=N)O | COCC(=O)CC(N)=O | -63.5 | -65.9 | >99 |
| COCC(=O)C=C(N)O | COCC(=O)CC(N)=O | -9.3 | -10.0 | 98 |
| COC=C(O)C=C(N)O | COCC(=O)CC(N)=O | -97.6 | -97.8 | >99 |
| COC=C(O)CC(=N)O | COCC(=O)CC(N)=O | -78.7 | -77.4 | >99 |
| OCC=C(O)C[SiH3] | O=C(C[SiH3])CCO | -47.1 | -47.9 | >99 |
| OCCC(O)=C[SiH3] | O=C(C[SiH3])CCO | -42.9 | -43.6 | >99 |
| O=NCC(=O)c1cnc2nnsc2c1 | O=C(C=NO)c1cnc2nnsc2c1 | -71.2 | -68.9 | >99 |
| O=NC=C(O)c1cnc2nnsc2c1 | O=C(C=NO)c1cnc2nnsc2c1 | -48.1 | -50.8 | >99 |
| ON=C=C(O)c1cnc2nnsc2c1 | O=C(C=NO)c1cnc2nnsc2c1 | -111.3 | -108.5 | >99 |
| O=[N+]([O-])N1CCC(F)C=C1O | O=C1CC(F)CCN1[N+](=O)[O-] | -50.7 | -51.6 | >99 |
| CCCOC(O)=C(C)N | CCCOC(=O)C(C)N | -104.5 | -104.5 | >99 |
| CCCOC(O)C(C)=N | CCCOC(=O)C(C)N | -74.8 | -75.8 | >99 |
| C=C(N)C(O)OCCC | CCCOC(=O)C(C)N | -95.0 | -97.5 | >99 |
| C=CC1C=C(O)N(CC)CC1 | C=CC1CCN(CC)C(=O)C1 | -99.6 | -101.0 | >99 |
| NC(=O)N1CC(CO)C=C1O | NC(=O)N1CC(CO)CC1=O | -90.2 | -92.1 | >99 |
| N=C(O)N1CC(CO)CC1=O | NC(=O)N1CC(CO)CC1=O | -59.5 | -61.7 | >99 |
| N=C(O)N1CC(CO)C=C1O | NC(=O)N1CC(CO)CC1=O | -160.0 | -161.6 | >99 |
| N=C(O)C1=NCC(=S)C=C1 | NC(=O)c1ccc(S)cn1 | -151.1 | -154.2 | >99 |
| N=C(O)c1ccc(S)cn1 | NC(=O)c1ccc(S)cn1 | -50.3 | -51.8 | >99 |
| NC(O)=C1C=CC(=S)C=N1 | NC(=O)c1ccc(S)cn1 | -98.7 | -100.9 | >99 |
| NC(=O)C1=NCC(=S)C=C1 | NC(=O)c1ccc(S)cn1 | -106.0 | -106.1 | >99 |
| O=CCCN=O | O=CCC=NO | -60.0 | -60.0 | >99 |
| O=NCC=CO | O=CCC=NO | -92.4 | -96.1 | >99 |
| OC=CC=NO | O=CCC=NO | 3.2 | -1.3 | 63 |
| O=CC=CNO | O=CCC=NO | -19.5 | -25.1 | >99 |
| O=NCCc1ccc([N+](=O)[O-])cc1 | O=[N+]([O-])c1ccc(CC=NO)cc1 | -64.1 | -63.0 | >99 |